Relaxed molecules: computed positions (nm); atoms in the order of the SMILES, hydrogens last

CCCNC(=O)[C@@H](N)C(F)F

| atom | x (nm) | y (nm) | z (nm) |
| --- | --- | --- | --- |
| C1 | 0.1831 | 0.2183 | 0.0592 |
| C2 | 0.0684 | 0.1860 | 0.1537 |
| C3 | -0.0654 | 0.1743 | 0.0820 |
| N4 | -0.0686 | 0.0655 | -0.0138 |
| C5 | -0.0953 | -0.0604 | 0.0240 |
| O6 | -0.1203 | -0.0947 | 0.1386 |
| C7 | -0.0974 | -0.1627 | -0.0896 |
| N8 | -0.0378 | -0.1124 | -0.2122 |
| C9 | -0.0341 | -0.2912 | -0.0398 |
| F10 | -0.0544 | -0.3899 | -0.1311 |
| F11 | 0.1008 | -0.2736 | -0.0309 |
| H12 | 0.2773 | 0.2270 | 0.1130 |
| H13 | 0.1952 | 0.1401 | -0.0158 |
| H14 | 0.1655 | 0.3125 | 0.0071 |
| H15 | 0.0594 | 0.2639 | 0.2296 |
| H16 | 0.0874 | 0.0923 | 0.2062 |
| H17 | -0.0877 | 0.2664 | 0.0281 |
| H18 | -0.1449 | 0.1567 | 0.1543 |
| H19 | -0.0501 | 0.0797 | -0.1117 |
| H20 | -0.2028 | -0.1846 | -0.1081 |
| H21 | -0.0702 | -0.1661 | -0.2914 |
| H22 | 0.0629 | -0.1237 | -0.2082 |
| H23 | -0.0712 | -0.3233 | 0.0569 |

O=C(O)[C@@H](Br)COc1ccccc1

| atom | x (nm) | y (nm) | z (nm) |
| --- | --- | --- | --- |
| O1 | -0.0642 | 0.2807 | -0.2960 |
| C2 | -0.0901 | 0.2591 | -0.1809 |
| O3 | -0.2108 | 0.2192 | -0.1373 |
| C4 | 0.0093 | 0.2733 | -0.0679 |
| Br5 | -0.0320 | 0.4350 | 0.0311 |
| C6 | 0.0078 | 0.1565 | 0.0280 |
| O7 | 0.0396 | 0.0436 | -0.0507 |
| C8 | 0.0412 | -0.0780 | 0.0117 |
| C9 | 0.0156 | -0.0960 | 0.1472 |
| C10 | 0.0203 | -0.2249 | 0.2005 |
| C11 | 0.0500 | -0.3340 | 0.1203 |
| C12 | 0.0754 | -0.3142 | -0.0153 |
| C13 | 0.0712 | -0.1870 | -0.0698 |
| H14 | -0.2673 | 0.2129 | -0.2152 |
| H15 | 0.1073 | 0.2881 | -0.1116 |
| H16 | 0.0821 | 0.1722 | 0.1066 |
| H17 | -0.0910 | 0.1463 | 0.0732 |
| H18 | -0.0077 | -0.0127 | 0.2115 |
| H19 | 0.0004 | -0.2388 | 0.3058 |
| H20 | 0.0535 | -0.4334 | 0.1625 |
| H21 | 0.0988 | -0.3985 | -0.0789 |
| H22 | 0.0906 | -0.1696 | -0.1746 |

C/C(C#N)=C/C#N

| atom | x (nm) | y (nm) | z (nm) |
| --- | --- | --- | --- |
| C1 | -0.0430 | -0.0498 | -0.1464 |
| C2 | 0.0032 | -0.0177 | -0.0076 |
| C3 | 0.0688 | -0.1233 | 0.0641 |
| N4 | 0.1211 | -0.2120 | 0.1171 |
| C5 | -0.0147 | 0.1024 | 0.0499 |
| C6 | 0.0288 | 0.1334 | 0.1822 |
| N7 | 0.0628 | 0.1620 | 0.2891 |
| H8 | 0.0415 | -0.0806 | -0.2079 |
| H9 | -0.0904 | 0.0366 | -0.1918 |
| H10 | -0.1137 | -0.1325 | -0.1442 |
| H11 | -0.0642 | 0.1814 | -0.0047 |

CC(=O)COC(=O)CP(C)(C)=O

| atom | x (nm) | y (nm) | z (nm) |
| --- | --- | --- | --- |
| C1 | 0.3133 | -0.1723 | 0.0871 |
| C2 | 0.1937 | -0.0826 | 0.0741 |
| O3 | 0.1781 | -0.0057 | -0.0177 |
| C4 | 0.0910 | -0.0948 | 0.1854 |
| O5 | -0.0280 | -0.0240 | 0.1559 |
| C6 | -0.1015 | -0.0804 | 0.0571 |
| O7 | -0.0720 | -0.1854 | 0.0059 |
| C8 | -0.2185 | 0.0045 | 0.0204 |
| P9 | -0.1856 | 0.1303 | -0.1088 |
| C10 | -0.0987 | 0.0417 | -0.2386 |
| C11 | -0.0644 | 0.2417 | -0.0376 |
| O12 | -0.3116 | 0.1947 | -0.1506 |
| H13 | 0.2828 | -0.2740 | 0.0622 |
| H14 | 0.3912 | -0.1403 | 0.0187 |
| H15 | 0.3507 | -0.1734 | 0.1895 |
| H16 | 0.0702 | -0.2002 | 0.2041 |
| H17 | 0.1314 | -0.0498 | 0.2760 |
| H18 | -0.2565 | 0.0585 | 0.1069 |
| H19 | -0.2970 | -0.0591 | -0.0203 |
| H20 | -0.0060 | -0.0017 | -0.2016 |
| H21 | -0.0768 | 0.1125 | -0.3184 |
| H22 | -0.1631 | -0.0367 | -0.2779 |
| H23 | -0.0408 | 0.3175 | -0.1122 |
| H24 | -0.1079 | 0.2907 | 0.0495 |
| H25 | 0.0260 | 0.1882 | -0.0093 |

NC(=O)C/C(=N/O)C1CCC1

| atom | x (nm) | y (nm) | z (nm) |
| --- | --- | --- | --- |
| N1 | -0.0054 | -0.1169 | -0.2470 |
| C2 | 0.1053 | -0.0940 | -0.1722 |
| O3 | 0.2009 | -0.0306 | -0.2124 |
| C4 | 0.1000 | -0.1567 | -0.0333 |
| C5 | -0.0177 | -0.1073 | 0.0455 |
| N6 | -0.1178 | -0.1874 | 0.0496 |
| O7 | -0.2259 | -0.1300 | 0.1191 |
| C8 | -0.0181 | 0.0293 | 0.1058 |
| C9 | 0.1091 | 0.1172 | 0.1035 |
| C10 | 0.0173 | 0.2397 | 0.0818 |
| C11 | -0.0914 | 0.1433 | 0.0298 |
| H12 | -0.0859 | -0.1618 | -0.2072 |
| H13 | -0.0111 | -0.0754 | -0.3381 |
| H14 | 0.1935 | -0.1326 | 0.0166 |
| H15 | 0.0916 | -0.2648 | -0.0443 |
| H16 | -0.2893 | -0.2020 | 0.1203 |
| H17 | -0.0587 | 0.0232 | 0.2068 |
| H18 | 0.1729 | 0.1155 | 0.1914 |
| H19 | 0.1692 | 0.0984 | 0.0147 |
| H20 | -0.0122 | 0.2845 | 0.1765 |
| H21 | 0.0524 | 0.3175 | 0.0146 |
| H22 | -0.1952 | 0.1614 | 0.0565 |
| H23 | -0.0834 | 0.1293 | -0.0780 |

CC#C[C@@H]1CC[C@@H]1CO

| atom | x (nm) | y (nm) | z (nm) |
| --- | --- | --- | --- |
| C1 | 0.2588 | -0.0693 | 0.2372 |
| C2 | 0.1571 | -0.0065 | 0.1533 |
| C3 | 0.0727 | 0.0466 | 0.0849 |
| C4 | -0.0309 | 0.1061 | 0.0017 |
| C5 | -0.1792 | 0.0802 | 0.0388 |
| C6 | -0.2108 | 0.0672 | -0.1117 |
| C7 | -0.0602 | 0.0452 | -0.1391 |
| C8 | -0.0245 | -0.1015 | -0.1510 |
| O9 | 0.1148 | -0.1228 | -0.1632 |
| H10 | 0.2138 | -0.1118 | 0.3267 |
| H11 | 0.3093 | -0.1495 | 0.1835 |
| H12 | 0.3337 | 0.0034 | 0.2678 |
| H13 | -0.0131 | 0.2132 | -0.0082 |
| H14 | -0.2296 | 0.1583 | 0.0951 |
| H15 | -0.1902 | -0.0145 | 0.0913 |
| H16 | -0.2468 | 0.1607 | -0.1542 |
| H17 | -0.2776 | -0.0134 | -0.1415 |
| H18 | -0.0165 | 0.0995 | -0.2227 |
| H19 | -0.0697 | -0.1423 | -0.2414 |
| H20 | -0.0652 | -0.1571 | -0.0658 |
| H21 | 0.1546 | -0.0919 | -0.0811 |